**Computed interaction energies (isolated molecules, molecules kept rigid in the shapes that they have in contact, zero with the same shapes far apart, ±0.1 kcal/mol)**

**ethanol (CCO) and toluene (Cc1ccccc1), H···C**

{"distance_angstrom": 1.98, "energy_kcal_per_mol": -2.3}
{"distance_angstrom": 2.18, "energy_kcal_per_mol": -4.4}
{"distance_angstrom": 2.38, "energy_kcal_per_mol": -4.9}
{"distance_angstrom": 2.58, "energy_kcal_per_mol": -4.6}
{"distance_angstrom": 2.78, "energy_kcal_per_mol": -4.1}
{"distance_angstrom": 3.08, "energy_kcal_per_mol": -3.2}
{"distance_angstrom": 3.38, "energy_kcal_per_mol": -2.4}
{"distance_angstrom": 3.88, "energy_kcal_per_mol": -1.5}
{"distance_angstrom": 4.38, "energy_kcal_per_mol": -1.0}
{"distance_angstrom": 5.38, "energy_kcal_per_mol": -0.4}
{"distance_angstrom": 6.38, "energy_kcal_per_mol": -0.2}
{"distance_angstrom": 8.38, "energy_kcal_per_mol": -0.1}

**water (O) and methanethiol (CS), H···S**

{"distance_angstrom": 2.07, "energy_kcal_per_mol": -1.6}
{"distance_angstrom": 2.27, "energy_kcal_per_mol": -3.9}
{"distance_angstrom": 2.47, "energy_kcal_per_mol": -4.4}
{"distance_angstrom": 2.67, "energy_kcal_per_mol": -4.1}
{"distance_angstrom": 2.87, "energy_kcal_per_mol": -3.6}
{"distance_angstrom": 3.17, "energy_kcal_per_mol": -2.7}
{"distance_angstrom": 3.47, "energy_kcal_per_mol": -2.0}
{"distance_angstrom": 3.97, "energy_kcal_per_mol": -1.2}
{"distance_angstrom": 4.47, "energy_kcal_per_mol": -0.7}
{"distance_angstrom": 5.47, "energy_kcal_per_mol": -0.3}
{"distance_angstrom": 6.47, "energy_kcal_per_mol": -0.2}
{"distance_angstrom": 8.47, "energy_kcal_per_mol": -0.1}